# Computed enthalpies of isomers of C5H5F2NO2 (isolated molecules, 298.15 K, machine-learned potential, ±1.9 kJ/mol)

isomer	enthalpy above the lowest of these (kJ/mol)
C#CN[C@@H](C(=O)O)C(F)F	265.8
N#CCC(=O)[C@@H](O)C(F)F	156.8
O=C(O)/C=C/C=N/C(F)F	136.0
NC(=O)CC(=C=O)C(F)F	128.1
N#CCC(=O)OCC(F)F	124.8
N#C[C@@H](CC(F)F)C(=O)O	83.4
N#CC[C@@H](C(=O)O)C(F)F	73.0
O=C1C[C@@H](C(F)F)C(=O)N1	0.0